Distorted molecules: computed positions (Å) and forces (kcal/mol/Å, ±0.2); atoms in the order of the SMILES, hydrogens last

## N=C(C=O)Cc1ccc(F)cc1

Energy above the relaxed shape: 248.5 kcal/mol

20
positions, forces
N 2.432 0.220 0.095 83.1 -4.9 -33.9
C 1.992 -0.595 -0.759 -39.6 -11.6 54.2
C 2.948 -1.363 -1.458 -1.6 -69.6 -117.2
O 2.556 -2.199 -2.346 38.3 51.5 69.2
C 0.573 -1.038 -0.780 47.4 -6.8 -198.1
C -0.322 -0.172 -0.257 -86.5 -76.1 217.6
C -0.775 -0.797 1.298 -157.0 371.3 -174.0
C -1.715 0.259 1.782 202.3 -444.1 140.8
C -2.052 1.274 1.331 -205.3 386.5 -29.2
F -2.974 2.226 2.262 42.8 -51.3 -25.8
C -2.007 1.846 0.195 134.0 -206.3 -55.0
C -1.058 0.831 -0.572 -29.0 184.6 -114.7
H 1.763 0.682 0.584 -62.0 36.5 43.5
H 3.995 -1.066 -1.348 1.8 -8.2 4.0
H 0.232 -0.784 -2.180 28.5 -29.6 75.0
H 0.469 -2.101 -0.661 -4.8 -5.8 1.9
H -0.315 -1.547 1.464 115.5 -221.9 81.2
H -1.937 0.003 2.719 -35.8 -9.4 85.3
H -2.158 2.613 -0.311 -46.6 155.5 -80.1
H -0.715 1.395 -1.637 -25.5 -40.4 55.2

Bond to hydrogen, length, relaxed length, force on H away from its neighbour:
N1–H13 0.949 1.022 83.9
C3–H14 1.094 1.102 -0.1
C5–H15 1.463 1.091 -83.5
C5–H16 1.075 1.091 6.4
C7–H17 0.895 1.082 260.3
C8–H18 0.996 1.079 90.6
C11–H19 0.931 1.080 179.2
C12–H20 1.253 1.082 -72.1

## CS(=O)(=O)/C=N/OC(=O)CS(C)(=O)=O

Energy above the relaxed shape: 7.6 kcal/mol

23
positions, forces
C 1.132 3.725 -0.570 -56.6 27.3 -34.8
S 1.272 3.510 1.135 2.6 20.7 28.2
O 2.665 3.402 1.463 -8.8 -0.9 -0.4
O 0.429 4.451 1.839 14.2 -12.1 -14.4
C 0.533 1.953 1.447 8.6 -3.6 -6.4
N 0.028 1.357 0.453 -8.8 -7.9 10.3
O -0.539 0.135 0.933 10.3 12.6 -19.9
C -0.968 -0.606 -0.121 -22.2 -21.3 24.6
O -1.016 -0.341 -1.270 11.3 22.1 -25.2
C -1.475 -1.895 0.407 -8.5 -37.7 -0.7
S -0.309 -3.235 0.062 23.3 8.4 -13.9
C -0.413 -3.433 -1.717 -1.7 -32.0 22.4
O -0.852 -4.423 0.640 -1.6 -0.9 7.2
O 1.023 -2.771 0.414 -29.4 -7.7 -7.3
H 1.638 2.996 -1.161 11.3 -13.9 -0.7
H 1.515 4.724 -0.795 5.1 -2.9 6.5
H 0.034 3.761 -0.904 35.2 -5.6 17.8
H 0.613 1.556 2.449 -2.9 1.4 4.7
H -2.426 -2.242 -0.035 10.8 12.2 -0.6
H -1.580 -1.951 1.474 1.4 4.6 12.6
H 0.326 -4.211 -1.948 -4.8 4.3 2.6
H -0.147 -2.532 -2.183 5.0 27.8 -15.2
H -1.416 -3.786 -1.979 6.3 4.9 2.6

Bond to hydrogen, length, relaxed length, force on H away from its neighbour:
C1–H15 1.066 1.085 15.3
C1–H16 1.093 1.089 -2.2
C1–H17 1.148 1.085 -39.0
C5–H18 1.081 1.086 3.6
C10–H19 1.105 1.087 -12.9
C10–H20 1.074 1.089 12.1
C12–H21 1.098 1.088 -6.8
C12–H22 1.049 1.085 31.9
C12–H23 1.095 1.087 -8.0